# Enthalpies of isomers (computed, gas phase, 298.15 K, from a machine-learned potential, ±0.2 kcal/mol)

## C14H11NO

| isomer | enthalpy above the lowest of these (kcal/mol) |
| --- | --- |
| N#Cc1ccc(/C=C/C=C\C=C/C=O)cc1 | 5.1 |
| N#Cc1ccc(/C=C/C=C/C=C\C=O)cc1 | 2.6 |
| N#Cc1ccc(/C=C/C=C\C=C\C=O)cc1 | 1.8 |
| N#Cc1ccc(/C=C/C=C/C=C/C=O)cc1 | 0.0 |

## C4H6N2O2S

| isomer | enthalpy above the lowest of these (kcal/mol) |
| --- | --- |
| NC(=O)/C=N\C(=O)CS | 2.3 |
| NC(=O)/C=N/C(=O)CS | 0.0 |